Conformers of C#Cc1sccc1O[C@H](C)S(=O)(=O)c1ccnc2n[nH]cc12, computed (gas phase, atoms numbered as in the SMILES, hydrogens last, ±0.1 kcal/mol)

conformer	shape	ΔE (kcal/mol)
1	C6-C7-O8-C9 -136°; C7-O8-C9-C10 -147°; O8-C9-S11-O12 64°; C9-S11-C14-C15 111°	0.00
2	C6-C7-O8-C9 9°; C7-O8-C9-C10 -149°; O8-C9-S11-O12 -170°; C9-S11-C14-C15 -93°	0.47
3	C6-C7-O8-C9 -1°; C7-O8-C9-C10 -93°; O8-C9-S11-O12 49°; C9-S11-C14-C15 -102°	2.96
4	C6-C7-O8-C9 -27°; C7-O8-C9-C10 -139°; O8-C9-S11-O12 -57°; C9-S11-C14-C15 -83°	3.00